## Electron affinities of radicals (calculated, gas phase, 298.15 K, ±0.02 eV)

radical,anion,electron affinity (eV)
[NH]c1ccnc(N)n1,[NH-]c1ccnc(N)n1,2.530
[NH]c1nccc(N)n1,[NH-]c1nccc(N)n1,2.329
[NH]c1ccnc(O)n1,[NH-]c1ccnc(O)n1,2.794
Nc1ccnc([O])n1,Nc1ccnc([O-])n1,3.078
[NH]c1ccnc(S)n1,[NH-]c1ccnc(S)n1,2.898
Nc1ccnc([S])n1,Nc1ccnc([S-])n1,2.637
[NH]c1nccc(CO)n1,[NH-]c1nccc(CO)n1,2.744
Nc1nccc(C[O])n1,Nc1nccc(C[O-])n1,2.316